Conformers (calculated, gas phase, atoms numbered as in the SMILES, hydrogens last, ±0.004 eV)

O=C(O[C@H]1CCCO[C@@H](OC(F)(F)F)C1)c1ccncn1:

conformer	shape	energy above the lowest (eV)
1	O1-C2-O3-C4 2°; C2-O3-C4-C5 159°; O8-C9-O10-C11 -86°; C9-O10-C11-F12 -64°; O1-C2-C16-C17 178°	0.000
2	O1-C2-O3-C4 0°; C2-O3-C4-C5 156°; O8-C9-O10-C11 -60°; C9-O10-C11-F12 -42°; O1-C2-C16-C17 -2°	0.068
3	O1-C2-O3-C4 1°; C2-O3-C4-C5 82°; O8-C9-O10-C11 -79°; C9-O10-C11-F12 65°; O1-C2-C16-C17 3°	0.080
4	O1-C2-O3-C4 -1°; C2-O3-C4-C5 -68°; O8-C9-O10-C11 -78°; C9-O10-C11-F12 -57°; O1-C2-C16-C17 170°	0.095
5	O1-C2-O3-C4 2°; C2-O3-C4-C5 80°; O8-C9-O10-C11 -90°; C9-O10-C11-F12 56°; O1-C2-C16-C17 4°	0.113

C[C@H](CP(C)C)c1ccccc1:

conformer	shape	energy above the lowest (eV)
1	C1-C2-C3-P4 173°; C2-C3-P4-C5 -170°; C1-C2-C7-C8 -128°	0.000
2	C1-C2-C3-P4 -69°; C2-C3-P4-C5 167°; C1-C2-C7-C8 -156°	0.032
3	C1-C2-C3-P4 69°; C2-C3-P4-C5 177°; C1-C2-C7-C8 -119°	0.046
4	C1-C2-C3-P4 179°; C2-C3-P4-C5 -69°; C1-C2-C7-C8 -116°	0.052
5	C1-C2-C3-P4 61°; C2-C3-P4-C5 -97°; C1-C2-C7-C8 -121°	0.068

O/C(=C\c1ccco1)COC(F)(F)F:

conformer	shape	energy above the lowest (eV)
1	H15-O1-C2-C3 0°; C2-C3-C4-C5 -180°; O1-C2-C9-O10 180°; C2-C9-O10-C11 -180°; C9-O10-C11-F12 -60°	0.000
2	H15-O1-C2-C3 2°; C2-C3-C4-C5 -179°; O1-C2-C9-O10 70°; C2-C9-O10-C11 -171°; C9-O10-C11-F12 -58°	0.029